## Conformers of CN[C@H]1C[C@@H]1C(=O)[C@]1(C(=O)O)[C@H](N(C)C)c2nnsc2[C@H]1N (computed, isolated molecules, atoms numbered as in the SMILES, hydrogens last, ±0.4 kJ/mol)

{"conformer": "1", "shape": "C1-N2-C3-C4 -157°; C4-C5-C6-O7 -23°; C5-C6-C8-C9 61°; C6-C8-C9-O10 -82°; C8-C9-O11-H31 7°; hydrogen bond O11-H···N22 1.64 Å", "energy_above_the_lowest_kj_per_mol": 0.00}
{"conformer": "2", "shape": "C1-N2-C3-C4 -143°; C4-C5-C6-O7 -21°; C5-C6-C8-C9 60°; C6-C8-C9-O10 -141°; C8-C9-O11-H31 176°", "energy_above_the_lowest_kj_per_mol": 13.97}
{"conformer": "3", "shape": "C1-N2-C3-C4 -155°; C4-C5-C6-O7 -26°; C5-C6-C8-C9 -163°; C6-C8-C9-O10 -114°; C8-C9-O11-H31 -177°", "energy_above_the_lowest_kj_per_mol": 21.54}
{"conformer": "4", "shape": "C1-N2-C3-C4 78°; C4-C5-C6-O7 -26°; C5-C6-C8-C9 71°; C6-C8-C9-O10 148°; C8-C9-O11-H31 -178°; hydrogen bond N22-H···O10 2.19 Å", "energy_above_the_lowest_kj_per_mol": 23.43}
{"conformer": "5", "shape": "C1-N2-C3-C4 79°; C4-C5-C6-O7 -6°; C5-C6-C8-C9 39°; C6-C8-C9-O10 -112°; C8-C9-O11-H31 -172°", "energy_above_the_lowest_kj_per_mol": 25.14}